Bond strengths of CC(Cl)c1ccc(C#N)cc1, calculated (isolated molecules, 298.15 K, from a machine-learned potential, ±0.5 kcal/mol):

bond: radicals formed | bond dissociation enthalpy (kcal/mol)
- C-C: CC(Cl)c1cc[c]cc1 + [C]#N | 133.7
- C-H: CC(Cl)c1c[c]c(C#N)cc1 + hydrogen atom, [H] | 114.6
- C-H: CC(Cl)c1[c]cc(C#N)cc1 + hydrogen atom, [H] | 113.5
- C-H: [CH2]C(Cl)c1ccc(C#N)cc1 + hydrogen atom, [H] | 101.8
- C-C: C[CH]Cl + N#Cc1cc[c]cc1 | 99.9
- C-H: C[C](Cl)c1ccc(C#N)cc1 + hydrogen atom, [H] | 85.1
- C-C: methyl radical, [CH3] + N#Cc1ccc([CH]Cl)cc1 | 76.5
- C-Cl: C[CH]c1ccc(C#N)cc1 + chlorine atom, [Cl] | 70.7